Calculated conformers (isolated molecules, atoms numbered as in the SMILES, hydrogens last, machine-learned potential, ±0.4 kJ/mol)

**CC(=O)Nc1ccccc1CCO**

conformer,shape,energy above the lowest (kJ/mol)
1,C1-C2-N4-C5 -178°; C2-N4-C5-C6 27°; C9-C10-C11-C12 103°; C10-C11-C12-O13 81°; C11-C12-O13-H26 90°; hydrogen bond N4-H···O13 1.92 Å,0.0
2,C1-C2-N4-C5 -176°; C2-N4-C5-C6 -4°; C9-C10-C11-C12 -99°; C10-C11-C12-O13 -172°; C11-C12-O13-H26 -66°,6.8

**CC(C)(C)[C@@H]1C[C@@H](NO)[C@@H]1NC(=O)CN**

conformer,shape,energy above the lowest (kJ/mol)
1,C1-C2-C5-C6 177°; C6-C7-N8-O9 -85°; C7-N8-O9-H30 125°; C7-C10-N11-C12 63°; C10-N11-C12-O13 -1°; hydrogen bond N8-H···O13 2.19 Å; hydrogen bond N11-H···N15 2.16 Å,0.0
2,C1-C2-C5-C6 -67°; C6-C7-N8-O9 170°; C7-N8-O9-H30 128°; C7-C10-N11-C12 158°; C10-N11-C12-O13 8°,2.4
3,C1-C2-C5-C6 -69°; C6-C7-N8-O9 -64°; C7-N8-O9-H30 -126°; C7-C10-N11-C12 154°; C10-N11-C12-O13 2°; hydrogen bond N11-H···N15 2.16 Å,3.1
4,C1-C2-C5-C6 50°; C6-C7-N8-O9 180°; C7-N8-O9-H30 -121°; C7-C10-N11-C12 144°; C10-N11-C12-O13 4°; hydrogen bond N11-H···N15 2.15 Å,8.6
5,C1-C2-C5-C6 174°; C6-C7-N8-O9 42°; C7-N8-O9-H30 123°; C7-C10-N11-C12 158°; C10-N11-C12-O13 4°,9.8